Conformers, calculated (isolated molecules, atoms numbered as in the SMILES, hydrogens last, machine-learned potential, ±0.4 kJ/mol)

**COc1ncc(F)nn1**

| conformer | shape | ΔE (kJ/mol) |
| --- | --- | --- |
| 1 | C1-O2-C3-N4 180° | 0.00 |
| 2 | C1-O2-C3-N4 0° | 6.26 |

**COc1ncc(N(C)c2cc(N)c(C)c(C#N)c2C(C)(C)C)nn1**

| conformer | shape | ΔE (kJ/mol) |
| --- | --- | --- |
| 1 | C1-O2-C3-N4 179°; C5-C6-N7-C8 178°; C6-N7-C9-C10 65°; C10-C11-N12-H33 -155°; C15-C18-C19-C20 -175° | 0.00 |
| 2 | C1-O2-C3-N4 180°; C5-C6-N7-C8 178°; C6-N7-C9-C10 68°; C10-C11-N12-H33 153°; C15-C18-C19-C20 -58° | 0.30 |
| 3 | C1-O2-C3-N4 0°; C5-C6-N7-C8 -176°; C6-N7-C9-C10 -72°; C10-C11-N12-H33 21°; C15-C18-C19-C20 -63° | 7.37 |
| 4 | C1-O2-C3-N4 -1°; C5-C6-N7-C8 -178°; C6-N7-C9-C10 -65°; C10-C11-N12-H33 -20°; C15-C18-C19-C20 56° | 7.59 |

**COc1ncc(NC(C)=O)nc1F**

| conformer | shape | ΔE (kJ/mol) |
| --- | --- | --- |
| 1 | C1-O2-C3-N4 0°; C5-C6-N7-C8 0°; C6-N7-C8-C9 179° | 0.00 |
| 2 | C1-O2-C3-N4 -1°; C5-C6-N7-C8 -179°; C6-N7-C8-C9 -1° | 17.63 |
| 3 | C1-O2-C3-N4 1°; C5-C6-N7-C8 -39°; C6-N7-C8-C9 4° | 19.35 |
| 4 | C1-O2-C3-N4 -180°; C5-C6-N7-C8 -1°; C6-N7-C8-C9 -179° | 26.30 |

**COc1ncc(NCCCc2ccccc2)o1**

| conformer | shape | ΔE (kJ/mol) |
| --- | --- | --- |
| 1 | C1-O2-C3-N4 0°; C5-C6-N7-C8 -129°; C6-N7-C8-C9 62°; N7-C8-C9-C10 79°; C8-C9-C10-C11 -61° | 0.00 |
| 2 | C1-O2-C3-N4 0°; C5-C6-N7-C8 -18°; C6-N7-C8-C9 -60°; N7-C8-C9-C10 -59°; C8-C9-C10-C11 72° | 0.34 |
| 3 | C1-O2-C3-N4 0°; C5-C6-N7-C8 -14°; C6-N7-C8-C9 -71°; N7-C8-C9-C10 171°; C8-C9-C10-C11 -64° | 2.48 |
| 4 | C1-O2-C3-N4 0°; C5-C6-N7-C8 -11°; C6-N7-C8-C9 177°; N7-C8-C9-C10 60°; C8-C9-C10-C11 54° | 2.97 |
| 5 | C1-O2-C3-N4 0°; C5-C6-N7-C8 11°; C6-N7-C8-C9 180°; N7-C8-C9-C10 179°; C8-C9-C10-C11 -179° | 4.33 |

**COc1ncc(NOC(F)(F)F)cn1**

| conformer | shape | ΔE (kJ/mol) |
| --- | --- | --- |
| 1 | C1-O2-C3-N4 0°; C5-C6-N7-O8 -103°; C6-N7-O8-C9 -131°; N7-O8-C9-F10 61° | 0.00 |
| 2 | C1-O2-C3-N4 0°; C5-C6-N7-O8 82°; C6-N7-O8-C9 -130°; N7-O8-C9-F10 -61° | 0.10 |
| 3 | C1-O2-C3-N4 -180°; C5-C6-N7-O8 -68°; C6-N7-O8-C9 -77°; N7-O8-C9-F10 68° | 15.04 |
| 4 | C1-O2-C3-N4 0°; C5-C6-N7-O8 -68°; C6-N7-O8-C9 -77°; N7-O8-C9-F10 -173° | 15.46 |

**COc1ncc(NS(=O)(=O)c2ccnnc2C(C)(C)C#N)nn1**

| conformer | shape | ΔE (kJ/mol) |
| --- | --- | --- |
| 1 | C1-O2-C3-N4 -180°; C5-C6-N7-S8 179°; C6-N7-S8-O9 175°; N7-S8-C11-C12 -102°; N15-C16-C17-C18 -97°; hydrogen bond N7-H···N21 2.06 Å | 0.00 |
| 2 | C1-O2-C3-N4 0°; C5-C6-N7-S8 71°; C6-N7-S8-O9 180°; N7-S8-C11-C12 -97°; N15-C16-C17-C18 -98°; hydrogen bond N7-H···N21 2.05 Å | 2.51 |
| 3 | C1-O2-C3-N4 0°; C5-C6-N7-S8 168°; C6-N7-S8-O9 -48°; N7-S8-C11-C12 -101°; N15-C16-C17-C18 24°; hydrogen bond N7-H···N21 2.05 Å | 5.55 |
| 4 | C1-O2-C3-N4 -179°; C5-C6-N7-S8 -41°; C6-N7-S8-O9 -155°; N7-S8-C11-C12 -142°; N15-C16-C17-C18 -121° | 27.01 |
| 5 | C1-O2-C3-N4 -179°; C5-C6-N7-S8 -57°; C6-N7-S8-O9 180°; N7-S8-C11-C12 -16°; N15-C16-C17-C18 -143° | 28.46 |